## Bond lengths and angles of CCNS(=O)(=O)c1cccc(C#N)c1, computed (isolated molecules, atoms numbered as in the SMILES, hydrogens last)

bond: length (Å)
C1-C2: 1.515
C2-N3: 1.463
N3-S4: 1.626
S4=O5: 1.424
S4=O6: 1.425
S4-C7: 1.770
C7:C8: 1.392
C8:C9: 1.389
C9:C10: 1.389
C10:C11: 1.396
C11-C12: 1.435
C12#N13: 1.158
C11:C14: 1.395
C14:C7: 1.388

angle: value (degrees)
C1-C2-N3: 109.5
C2-N3-S4: 120.0
N3-S4-O5: 107.0
N3-S4-O6: 106.1
N3-S4-C7: 106.0
O5-S4-O6: 122.7
O5-S4-C7: 106.7
O6-S4-C7: 107.2
S4-C7-C8: 119.5
S4-C7-C14: 119.3
C8-C7-C14: 121.2
C7-C8-C9: 119.4
C8-C9-C10: 120.2
C9-C10-C11: 119.8